Computed conformers (isolated molecules, atoms numbered as in the SMILES, hydrogens last, ±0.1 kcal/mol)

CC(=O)[C@@H]1CCC[C@H](C(C)C)O1:

| conformer | shape | relative energy (kcal/mol) |
| --- | --- | --- |
| 1 | C1-C2-C4-C5 116°; C7-C8-C9-C10 -179°; C2 on C4 equatorial; C9 on C8 equatorial | 0.00 |
| 2 | C1-C2-C4-C5 110°; C7-C8-C9-C10 -64°; C2 on C4 equatorial; C9 on C8 equatorial | 0.17 |
| 3 | C1-C2-C4-C5 -59°; C7-C8-C9-C10 -180°; C2 on C4 equatorial; C9 on C8 equatorial | 3.14 |
| 4 | C1-C2-C4-C5 -71°; C7-C8-C9-C10 -64°; C2 on C4 equatorial; C9 on C8 equatorial | 3.44 |

CSCNc1cccc(N(C)C)c1:

| conformer | shape | relative energy (kcal/mol) |
| --- | --- | --- |
| 1 | C1-S2-C3-N4 61°; S2-C3-N4-C5 63°; C3-N4-C5-C6 -167°; C8-C9-N10-C11 162° | 0.00 |
| 2 | C1-S2-C3-N4 69°; S2-C3-N4-C5 177°; C3-N4-C5-C6 -166°; C8-C9-N10-C11 16° | 0.58 |
| 3 | C1-S2-C3-N4 69°; S2-C3-N4-C5 176°; C3-N4-C5-C6 19°; C8-C9-N10-C11 -164° | 0.62 |
| 4 | C1-S2-C3-N4 59°; S2-C3-N4-C5 86°; C3-N4-C5-C6 -20°; C8-C9-N10-C11 20° | 1.04 |